Isomers, computed (gas phase, 298.15 K)

**C10H22O3 (±2 kJ/mol)**

{"isomer": "COCCC(OC)(OC)C(C)(C)C", "enthalpy_above_the_lowest_of_these_kj_per_mol": 56}
{"isomer": "COC(CCCO)(OC)C(C)(C)C", "enthalpy_above_the_lowest_of_these_kj_per_mol": 18}
{"isomer": "COC(CCO)(CC(C)(C)C)OC", "enthalpy_above_the_lowest_of_these_kj_per_mol": 0}

**C5H10FNO (±0.8 kJ/mol)**

{"isomer": "OCC[C@@H]1N[C@@H]1CF", "enthalpy_above_the_lowest_of_these_kj_per_mol": 6}
{"isomer": "OCC[C@@H]1N[C@H]1CF", "enthalpy_above_the_lowest_of_these_kj_per_mol": 0}

**C6H6 (±1.2 kJ/mol)**

{"isomer": "C#CCC=C=C", "enthalpy_above_the_lowest_of_these_kj_per_mol": 337}
{"isomer": "C#C/C=C\\C=C", "enthalpy_above_the_lowest_of_these_kj_per_mol": 261}
{"isomer": "c1ccccc1 (benzene)", "enthalpy_above_the_lowest_of_these_kj_per_mol": 0}

**C12H16N2 (±1 kJ/mol)**

{"isomer": "C(=N/c1ccccc1)/[C@@H]1CCCNC1", "enthalpy_above_the_lowest_of_these_kj_per_mol": 21}
{"isomer": "C(=N\\c1ccccc1)/[C@@H]1CCCNC1", "enthalpy_above_the_lowest_of_these_kj_per_mol": 0}

**C8H13NO (±0.8 kJ/mol)**

{"isomer": "C#C[C@@H]1CO[C@H](N(C)C)C1", "enthalpy_above_the_lowest_of_these_kj_per_mol": 1}
{"isomer": "C#C[C@@H]1CO[C@@H](N(C)C)C1", "enthalpy_above_the_lowest_of_these_kj_per_mol": 0}

**C13H22BrN6OPS (±1.4 kJ/mol)**

{"isomer": "CN(C)[C@@]12CCC[C@@]1(C(=O)Nc1nsc(P(C)C)n1)N[C@H](Br)N2", "enthalpy_above_the_lowest_of_these_kj_per_mol": 96}
{"isomer": "CN(C)[C@@]12CCC[C@@]1(C(=O)Nc1nsc(P(C)C)n1)N[C@@H](Br)N2", "enthalpy_above_the_lowest_of_these_kj_per_mol": 91}
{"isomer": "CN(C)[C@@]12CCC[C@]1(C(=O)Nc1nsc(P(C)C)n1)N[C@@H](Br)N2", "enthalpy_above_the_lowest_of_these_kj_per_mol": 0}

**C8H10O3 (±0.9 kJ/mol)**

{"isomer": "C=C/C=C(/CC(C)=O)C(=O)O", "enthalpy_above_the_lowest_of_these_kj_per_mol": 9}
{"isomer": "C=C/C=C(\\CC(C)=O)C(=O)O", "enthalpy_above_the_lowest_of_these_kj_per_mol": 0}

**C8H14O2S (±0.9 kJ/mol)**

{"isomer": "C=C[C@@H](O)C[C@@H](C=C)[S@](C)=O", "enthalpy_above_the_lowest_of_these_kj_per_mol": 5}
{"isomer": "C=C[C@@H](O)C[C@H](C=C)[S@](C)=O", "enthalpy_above_the_lowest_of_these_kj_per_mol": 4}
{"isomer": "C=C[C@@H](O)C[C@H](C=C)[S@@](C)=O", "enthalpy_above_the_lowest_of_these_kj_per_mol": 1}
{"isomer": "C=C[C@@H](O)C[C@@H](C=C)[S@@](C)=O", "enthalpy_above_the_lowest_of_these_kj_per_mol": 0}